**Reaction enthalpies from bond strengths (calculated, gas phase, 298.15 K, bond dissociation enthalpies in kJ/mol, machine-learned potential, ±1.9 kJ/mol)**

C=CC(C)(C)CN + F (hydrogen fluoride) -> CC(C)(F)CN + C=C (ethylene): ΔH 29 kJ/mol
  broken: C-C in C=CC(C)(C)CN 412, F-H in F (hydrogen fluoride) 570
  formed: C-F in CC(C)(F)CN 491, C-H in C=C (ethylene) 462